Calculated conformers of NN[C@H]1[C@H]2C[C@@H](F)CO[C@@H]2[C@H]1C(N)=O (isolated molecules, atoms numbered as in the SMILES, hydrogens last, machine-learned potential, ±0.1 kcal/mol)

conformer: shape | ΔE (kcal/mol)
1: H15-N1-N2-C3 -157°; N1-N2-C3-C4 82°; C10-C11-C12-N13 -46°; C11-C12-N13-H27 -180°; C3 on C4 equatorial; F7 on C6 equatorial; C11 on C10 equatorial; hydrogen bond N2-H···O14 2.26 Å | 0.00
2: H15-N1-N2-C3 75°; N1-N2-C3-C4 171°; C10-C11-C12-N13 -40°; C11-C12-N13-H27 2°; C3 on C4 equatorial; F7 on C6 equatorial; C11 on C10 equatorial; hydrogen bond N1-H···O14 2.12 Å | 1.03
3: H15-N1-N2-C3 86°; N1-N2-C3-C4 83°; C10-C11-C12-N13 -47°; C11-C12-N13-H27 177°; hydrogen bond N2-H···O14 2.23 Å | 2.95
4: H15-N1-N2-C3 -90°; N1-N2-C3-C4 68°; C10-C11-C12-N13 -155°; C11-C12-N13-H27 -6°; C3 on C4 equatorial; F7 on C6 equatorial; C11 on C10 equatorial | 3.50